**Computed conformers (gas phase, atoms numbered as in the SMILES, hydrogens last, ±0.1 kcal/mol)**

O=S(=O)(N[C@H]1CCSc2nccnc2C1)c1ccccc1:

| conformer | shape | energy above the lowest (kcal/mol) |
| --- | --- | --- |
| 1 | O1-S2-N4-C5 -52°; S2-N4-C5-C6 91°; O1-S2-C16-C17 -167° | 0.00 |
| 2 | O1-S2-N4-C5 -51°; S2-N4-C5-C6 92°; O1-S2-C16-C17 12° | 0.00 |
| 3 | O1-S2-N4-C5 151°; S2-N4-C5-C6 69°; O1-S2-C16-C17 44° | 0.56 |
| 4 | O1-S2-N4-C5 -51°; S2-N4-C5-C6 138°; O1-S2-C16-C17 -171° | 1.21 |

O=S(=O)(N[C@H]1CCc2[nH]ncc21)[C@H]1C[C@H]2COCC[C@H]2CN1:

| conformer | shape | energy above the lowest (kcal/mol) |
| --- | --- | --- |
| 1 | O1-S2-N4-C5 -3°; S2-N4-C5-C6 -48°; O1-S2-C13-C14 -52°; S2 on C13 axial; C16 on C15 axial; C19 on C20 equatorial; C14 on C15 equatorial; C21 on C20 axial | 0.00 |
| 2 | O1-S2-N4-C5 3°; S2-N4-C5-C6 77°; O1-S2-C13-C14 55°; S2 on C13 axial; C16 on C15 axial; C19 on C20 equatorial; C14 on C15 equatorial; C21 on C20 axial | 0.41 |
| 3 | O1-S2-N4-C5 -145°; S2-N4-C5-C6 75°; O1-S2-C13-C14 -48°; S2 on C13 axial; C16 on C15 axial; C19 on C20 equatorial; C14 on C15 equatorial; C21 on C20 axial | 0.46 |
| 4 | O1-S2-N4-C5 41°; S2-N4-C5-C6 80°; O1-S2-C13-C14 63° | 2.13 |
| 5 | O1-S2-N4-C5 -144°; S2-N4-C5-C6 75°; O1-S2-C13-C14 78° | 3.22 |

O=S(=O)(N[C@H]1CCc2[nH]ncc21)[C@H]1C[C@H]2COCC[C@@H]2CN1:

| conformer | shape | energy above the lowest (kcal/mol) |
| --- | --- | --- |
| 1 | O1-S2-N4-C5 20°; S2-N4-C5-C6 166°; O1-S2-C13-C14 -171°; S2 on C13 equatorial; C16 on C15 equatorial; C19 on C20 equatorial; C14 on C15 equatorial; C21 on C20 equatorial | 0.00 |
| 2 | O1-S2-N4-C5 -169°; S2-N4-C5-C6 132°; O1-S2-C13-C14 57°; S2 on C13 equatorial; C16 on C15 equatorial; C19 on C20 equatorial; C14 on C15 equatorial; C21 on C20 equatorial | 0.26 |
| 3 | O1-S2-N4-C5 48°; S2-N4-C5-C6 91°; O1-S2-C13-C14 59°; S2 on C13 equatorial; C16 on C15 equatorial; C19 on C20 equatorial; C14 on C15 equatorial; C21 on C20 equatorial | 0.34 |
| 4 | O1-S2-N4-C5 -58°; S2-N4-C5-C6 92°; O1-S2-C13-C14 59°; S2 on C13 equatorial; C16 on C15 equatorial; C19 on C20 equatorial; C14 on C15 equatorial; C21 on C20 equatorial | 1.73 |
| 5 | O1-S2-N4-C5 -4°; S2-N4-C5-C6 78°; O1-S2-C13-C14 -168°; S2 on C13 equatorial; C16 on C15 equatorial; C19 on C20 equatorial; C14 on C15 equatorial; C21 on C20 equatorial | 1.80 |